# Calculated effects of one substituent (gas phase, 298.15 K, machine-learned potential, ±0.02 eV)

## Bond dissociation enthalpy

substituent: molecule; product; bond dissociation enthalpy (eV)
- phenyl: NC(=O)c1ccc(-c2ccccc2)[nH]1; NC(=O)c1c[c]c(-c2ccccc2)[nH]1 + [H]; 5.167
- ethyl: CCc1ccc(C(N)=O)[nH]1; CCc1[c]cc(C(N)=O)[nH]1 + [H]; 5.169
- cyclopropyl: NC(=O)c1ccc(C2CC2)[nH]1; NC(=O)c1c[c]c(C2CC2)[nH]1 + [H]; 5.172
- aminomethyl: NCc1ccc(C(N)=O)[nH]1; NCc1[c]cc(C(N)=O)[nH]1 + [H]; 5.175
- isopropyl: CC(C)c1ccc(C(N)=O)[nH]1; CC(C)c1[c]cc(C(N)=O)[nH]1 + [H]; 5.175
- benzyl: NC(=O)c1ccc(Cc2ccccc2)[nH]1; NC(=O)c1c[c]c(Cc2ccccc2)[nH]1 + [H]; 5.177
- methyl: Cc1ccc(C(N)=O)[nH]1; Cc1[c]cc(C(N)=O)[nH]1 + [H]; 5.177
- dimethylamino: CN(C)c1ccc(C(N)=O)[nH]1; CN(C)c1[c]cc(C(N)=O)[nH]1 + [H]; 5.177
- vinyl: C=Cc1ccc(C(N)=O)[nH]1; C=Cc1[c]cc(C(N)=O)[nH]1 + [H]; 5.183
- amino: NC(=O)c1ccc(N)[nH]1; NC(=O)c1c[c]c(N)[nH]1 + [H]; 5.195
- methylthio: CSc1ccc(C(N)=O)[nH]1; CSc1[c]cc(C(N)=O)[nH]1 + [H]; 5.198
- acetamido: CC(=O)Nc1ccc(C(N)=O)[nH]1; CC(=O)Nc1[c]cc(C(N)=O)[nH]1 + [H]; 5.201
- mercapto: NC(=O)c1ccc(S)[nH]1; NC(=O)c1c[c]c(S)[nH]1 + [H]; 5.204
- methoxy: COc1ccc(C(N)=O)[nH]1; COc1[c]cc(C(N)=O)[nH]1 + [H]; 5.205
- hydroxy: NC(=O)c1ccc(O)[nH]1; NC(=O)c1c[c]c(O)[nH]1 + [H]; 5.211
- carboxy: NC(=O)c1ccc(C(=O)O)[nH]1; NC(=O)c1c[c]c(C(=O)O)[nH]1 + [H]; 5.219
- trifluoromethyl: NC(=O)c1ccc(C(F)(F)F)[nH]1; NC(=O)c1c[c]c(C(F)(F)F)[nH]1 + [H]; 5.224
- methylsulfonyl: CS(=O)(=O)c1ccc(C(N)=O)[nH]1; CS(=O)(=O)c1[c]cc(C(N)=O)[nH]1 + [H]; 5.236
- acetoxy: CC(=O)Oc1ccc(C(N)=O)[nH]1; CC(=O)Oc1[c]cc(C(N)=O)[nH]1 + [H]; 5.239
- nitro: NC(=O)c1ccc([N+](=O)[O-])[nH]1; NC(=O)c1c[c]c([N+](=O)[O-])[nH]1 + [H]; 5.275

substituent: molecule; product; bond dissociation enthalpy (eV)
- H: NCC1CNCCO1; NCC1CNC[CH]O1 + [H]; 4.188
- ethynyl: C#CN1CCOC(CN)C1; C#CN1C[CH]OC(CN)C1 + [H]; 4.198
- ethyl: CCN1CCOC(CN)C1; CCN1C[CH]OC(CN)C1 + [H]; 4.210
- isopropyl: CC(C)N1CCOC(CN)C1; CC(C)N1C[CH]OC(CN)C1 + [H]; 4.211
- hydroxy: NCC1CN(O)CCO1; NCC1CN(O)C[CH]O1 + [H]; 4.215
- cyclopropyl: NCC1CN(C2CC2)CCO1; NCC1CN(C2CC2)C[CH]O1 + [H]; 4.218
- acetyl: CC(=O)N1CCOC(CN)C1; CC(=O)N1C[CH]OC(CN)C1 + [H]; 4.219
- mercapto: NCC1CN(S)CCO1; NCC1CN(S)C[CH]O1 + [H]; 4.222
- phenyl: NCC1CN(c2ccccc2)CCO1; NCC1CN(c2ccccc2)C[CH]O1 + [H]; 4.222
- acetamido: CC(=O)NN1CCOC(CN)C1; CC(=O)NN1C[CH]OC(CN)C1 + [H]; 4.224
- methoxy: CON1CCOC(CN)C1; CON1C[CH]OC(CN)C1 + [H]; 4.224
- chloro: NCC1CN(Cl)CCO1; NCC1CN(Cl)C[CH]O1 + [H]; 4.225
- dimethylamino: CN(C)N1CCOC(CN)C1; CN(C)N1C[CH]OC(CN)C1 + [H]; 4.225
- formyl: NCC1CN(C=O)CCO1; NCC1CN(C=O)C[CH]O1 + [H]; 4.236
- hydroxymethyl: NCC1CN(CO)CCO1; NCC1CN(CO)C[CH]O1 + [H]; 4.238
- trifluoromethyl: NCC1CN(C(F)(F)F)CCO1; NCC1CN(C(F)(F)F)C[CH]O1 + [H]; 4.241
- cyano: N#CN1CCOC(CN)C1; N#CN1C[CH]OC(CN)C1 + [H]; 4.245
- fluoro: NCC1CN(F)CCO1; NCC1CN(F)C[CH]O1 + [H]; 4.259
- amino: NCC1CN(N)CCO1; NCC1CN(N)C[CH]O1 + [H]; 4.267
- methyl: CN1CCOC(CN)C1; CN1C[CH]OC(CN)C1 + [H]; 4.344

## Proton affinity

substituent: molecule; product; proton affinity (eV)
- cyano: CN(C)c1cccc(C(=O)CC#N)c1; CN(C)c1cccc(C(=[OH+])CC#N)c1; 8.707
- trifluoromethyl: CN(C)c1cccc(C(=O)CC(F)(F)F)c1; CN(C)c1cccc(C(=[OH+])CC(F)(F)F)c1; 8.844
- bromo: CN(C)c1cccc(C(=O)CBr)c1; CN(C)c1cccc(C(=[OH+])CBr)c1; 9.143
- H: CC(=O)c1cccc(N(C)C)c1; CC(=[OH+])c1cccc(N(C)C)c1; 9.153
- chloro: CN(C)c1cccc(C(=O)CCl)c1; CN(C)c1cccc(C(=[OH+])CCl)c1; 9.158
- fluoro: CN(C)c1cccc(C(=O)CF)c1; CN(C)c1cccc(C(=[OH+])CF)c1; 9.161
- hydroxy: CN(C)c1cccc(C(=O)CO)c1; CN(C)c1cccc(C(=[OH+])CO)c1; 9.254
- aminomethyl: CN(C)c1cccc(C(=O)CCN)c1; CN(C)c1cccc(C(=[OH+])CCN)c1; 9.270
- ethyl: CCCC(=O)c1cccc(N(C)C)c1; CCCC(=[OH+])c1cccc(N(C)C)c1; 9.273
- mercapto: CN(C)c1cccc(C(=O)CS)c1; CN(C)c1cccc(C(=[OH+])CS)c1; 9.320
- ethynyl: C#CCC(=O)c1cccc(N(C)C)c1; C#CCC(=[OH+])c1cccc(N(C)C)c1; 9.323
- acetoxy: CC(=O)OCC(=O)c1cccc(N(C)C)c1; CC(=O)OCC(=[OH+])c1cccc(N(C)C)c1; 9.381
- formyl: CN(C)c1cccc(C(=O)CC=O)c1; CN(C)c1cccc(C(=[OH+])CC=O)c1; 9.385
- vinyl: C=CCC(=O)c1cccc(N(C)C)c1; C=CCC(=[OH+])c1cccc(N(C)C)c1; 9.387
- carboxy: CN(C)c1cccc(C(=O)CC(=O)O)c1; CN(C)c1cccc(C(=[OH+])CC(=O)O)c1; 9.445
- cyclopropyl: CN(C)c1cccc(C(=O)CC2CC2)c1; CN(C)c1cccc(C(=[OH+])CC2CC2)c1; 9.478
- hydroxymethyl: CN(C)c1cccc(C(=O)CCO)c1; CN(C)c1cccc(C(=[OH+])CCO)c1; 9.508
- acetyl: CC(=O)CC(=O)c1cccc(N(C)C)c1; CC(=O)CC(=[OH+])c1cccc(N(C)C)c1; 9.509
- acetamido: CC(=O)NCC(=O)c1cccc(N(C)C)c1; CC(=O)NCC(=[OH+])c1cccc(N(C)C)c1; 9.652
- amino: CN(C)c1cccc(C(=O)CN)c1; CN(C)c1cccc(C(=[OH+])CN)c1; 9.691